Computed conformers (gas phase, atoms numbered as in the SMILES, hydrogens last, machine-learned potential, ±0.4 kJ/mol):

**C=CO[C@H](/C=C/c1ccccc1)CO**

| conformer | shape | relative energy (kJ/mol) |
| --- | --- | --- |
| 1 | C1-C2-O3-C4 2°; C2-O3-C4-C5 -76°; O3-C4-C5-C6 139°; C5-C6-C7-C8 -177°; O3-C4-C13-O14 -60° | 0.00 |
| 2 | C1-C2-O3-C4 169°; C2-O3-C4-C5 -79°; O3-C4-C5-C6 -6°; C5-C6-C7-C8 -163°; O3-C4-C13-O14 -62° | 3.13 |
| 3 | C1-C2-O3-C4 180°; C2-O3-C4-C5 -67°; O3-C4-C5-C6 121°; C5-C6-C7-C8 0°; O3-C4-C13-O14 60° | 5.97 |
| 4 | C1-C2-O3-C4 7°; C2-O3-C4-C5 -82°; O3-C4-C5-C6 -3°; C5-C6-C7-C8 -161°; O3-C4-C13-O14 61° | 6.43 |
| 5 | C1-C2-O3-C4 -1°; C2-O3-C4-C5 -155°; O3-C4-C5-C6 120°; C5-C6-C7-C8 -13°; O3-C4-C13-O14 59° | 8.64 |

**C=CO[C@H](/C=C\c1ccccc1)CO**

| conformer | shape | relative energy (kJ/mol) |
| --- | --- | --- |
| 1 | C1-C2-O3-C4 0°; C2-O3-C4-C5 -78°; O3-C4-C5-C6 132°; C5-C6-C7-C8 -139°; O3-C4-C13-O14 -61° | 0.00 |
| 2 | C1-C2-O3-C4 -1°; C2-O3-C4-C5 -77°; O3-C4-C5-C6 130°; C5-C6-C7-C8 -136°; O3-C4-C13-O14 59° | 5.05 |
| 3 | C1-C2-O3-C4 171°; C2-O3-C4-C5 -75°; O3-C4-C5-C6 129°; C5-C6-C7-C8 -140°; O3-C4-C13-O14 -60° | 6.32 |
| 4 | C1-C2-O3-C4 175°; C2-O3-C4-C5 -70°; O3-C4-C5-C6 119°; C5-C6-C7-C8 -132°; O3-C4-C13-O14 60° | 11.50 |
| 5 | C1-C2-O3-C4 -2°; C2-O3-C4-C5 -79°; O3-C4-C5-C6 126°; C5-C6-C7-C8 -131°; O3-C4-C13-O14 -171° | 13.69 |

**C=CO[C@H](/C=C\c1ccccc1)OC(F)(F)F**

| conformer | shape | relative energy (kJ/mol) |
| --- | --- | --- |
| 1 | C1-C2-O3-C4 6°; C2-O3-C4-C5 -88°; O3-C4-C5-C6 126°; C5-C6-C7-C8 -136°; O3-C4-O13-C14 -87° | 0.00 |
| 2 | C1-C2-O3-C4 -174°; C2-O3-C4-C5 -169°; O3-C4-C5-C6 104°; C5-C6-C7-C8 -42°; O3-C4-O13-C14 -136° | 0.21 |
| 3 | C1-C2-O3-C4 176°; C2-O3-C4-C5 -164°; O3-C4-C5-C6 145°; C5-C6-C7-C8 -144°; O3-C4-O13-C14 52° | 6.36 |
| 4 | C1-C2-O3-C4 165°; C2-O3-C4-C5 -86°; O3-C4-C5-C6 119°; C5-C6-C7-C8 47°; O3-C4-O13-C14 -91° | 8.05 |